## Computed enthalpies of homolysis of COC(=O)c1cccc(OC(C)=O)c1OC (gas phase, 298.15 K, machine-learned potential, ±0.6 kcal/mol)

bond: radicals formed; enthalpy of homolysis (kcal/mol)
C-O: COC(=O)c1cccc(OC(C)=O)c1[O] + [CH3] (methyl radical); 62.7
C-O: COC(=O)c1cccc([O])c1OC + C[C]=O (acetyl radical); 73.5
C-O: [CH3] (methyl radical) + COc1c(OC(C)=O)cccc1C([O])=O; 86.5
C-C: COC(=O)c1cccc(O[C]=O)c1OC + [CH3] (methyl radical); 93.8
C-O: COC(=O)c1ccc[c]c1OC + CC([O])=O; 97.5
C-O: COC(=O)c1[c]c(OC(C)=O)ccc1 + C[O] (methoxy radical); 97.7
C-H: [CH2]Oc1c(OC(C)=O)cccc1C(=O)OC + [H] (hydrogen atom); 98.5
C-O: C[O] (methoxy radical) + COc1c([C]=O)cccc1OC(C)=O; 98.7
C-H: [CH2]C(=O)Oc1cccc(C(=O)OC)c1OC + [H] (hydrogen atom); 98.7
C-H: [CH2]OC(=O)c1cccc(OC(C)=O)c1OC + [H] (hydrogen atom); 99.2
C-C: CO[C]=O + COc1[c]cccc1OC(C)=O; 102.4
C-H: COC(=O)c1[c]ccc(OC(C)=O)c1OC + [H] (hydrogen atom); 113.5
C-H: COC(=O)c1c[c]cc(OC(C)=O)c1OC + [H] (hydrogen atom); 113.6
C-H: COC(=O)c1cc[c]c(OC(C)=O)c1OC + [H] (hydrogen atom); 114.5